# Calculated conformers (gas phase, atoms numbered as in the SMILES, hydrogens last, ±0.1 kcal/mol)

## Cl/C=C\C=C/Br

conformer: shape, energy above the lowest (kcal/mol)
- 1: C2-C3-C4-C5 -180°, 0.00
- 2: C2-C3-C4-C5 -62°, 5.27

## COC(=O)c1cccc(Br)c1

- 1: C1-O2-C3-O4 0°; O2-C3-C5-C6 180°, 0.00
- 2: C1-O2-C3-O4 0°; O2-C3-C5-C6 0°, 0.12

## CP(C)CC[C@H](Br)C#N

- 1: C1-P2-C4-C5 79°; P2-C4-C5-C6 64°; C4-C5-C6-Br7 -177°, 0.00
- 2: C1-P2-C4-C5 178°; P2-C4-C5-C6 -63°; C4-C5-C6-Br7 -65°, 0.09
- 3: C1-P2-C4-C5 76°; P2-C4-C5-C6 178°; C4-C5-C6-Br7 -177°, 0.13
- 4: C1-P2-C4-C5 -178°; P2-C4-C5-C6 -180°; C4-C5-C6-Br7 64°, 0.21
- 5: C1-P2-C4-C5 -179°; P2-C4-C5-C6 -177°; C4-C5-C6-Br7 -66°, 0.63

## CC/C=C/C=N\Oc1ccccc1

- 1: C1-C2-C3-C4 -1°; C3-C4-C5-N6 -180°; C5-N6-O7-C8 179°; N6-O7-C8-C9 -3°, 0.00
- 2: C1-C2-C3-C4 -119°; C3-C4-C5-N6 -180°; C5-N6-O7-C8 -179°; N6-O7-C8-C9 179°, 0.12
- 3: C1-C2-C3-C4 118°; C3-C4-C5-N6 -3°; C5-N6-O7-C8 176°; N6-O7-C8-C9 -14°, 3.06

## CC/C=C\C=N\Oc1ccccc1

- 1: C1-C2-C3-C4 -118°; C3-C4-C5-N6 -180°; C5-N6-O7-C8 179°; N6-O7-C8-C9 -1°, 0.00
- 2: C1-C2-C3-C4 -110°; C3-C4-C5-N6 -180°; C5-N6-O7-C8 -179°; N6-O7-C8-C9 2°, 0.03

## C#Cc1nc(C(=C)SC)cc(C)c1C

- 1: N4-C5-C6-C7 26°; C5-C6-S8-C9 60°, 0.00
- 2: N4-C5-C6-C7 26°; C5-C6-S8-C9 60°, 0.39
- 3: N4-C5-C6-C7 -144°; C5-C6-S8-C9 43°, 1.16